## Bond dissociation enthalpy by substituent (computed, gas phase, 298.15 K, ±0.02 eV)

substituent	molecule	product	bond dissociation enthalpy (eV)
acetamido	CC(=O)NPCC(=O)O	CC(=O)N[PH] + [CH2]C(=O)O	2.916
nitro	O=C(O)CP[N+](=O)[O-]	[CH2]C(=O)O + O=[N+]([O-])[PH]	3.085
cyclobutyl	O=C(O)CPC1CCC1	[CH2]C(=O)O + [PH]C1CCC1	3.001
H	O=C(O)CP	[CH2]C(=O)O + [PH2]	2.918
methoxy	COPCC(=O)O	CO[PH] + [CH2]C(=O)O	2.886
carbamoyl	NC(=O)PCC(=O)O	NC(=O)[PH] + [CH2]C(=O)O	3.059

substituent	molecule	product	bond dissociation enthalpy (eV)
methyl	Cc1ccccc1N(C)C	Cc1cc[c]cc1N(C)C + [H]	4.870
formyl	CN(C)c1ccccc1C=O	CN(C)c1c[c]ccc1C=O + [H]	4.861
cyclopropyl	CN(C)c1ccccc1C1CC1	CN(C)c1c[c]ccc1C1CC1 + [H]	4.876
carboxy	CN(C)c1ccccc1C(=O)O	CN(C)c1c[c]ccc1C(=O)O + [H]	4.887
phenyl	CN(C)c1ccccc1-c1ccccc1	CN(C)c1c[c]ccc1-c1ccccc1 + [H]	4.868
vinyl	C=Cc1ccccc1N(C)C	C=Cc1cc[c]cc1N(C)C + [H]	4.870
methylthio	CSc1ccccc1N(C)C	CSc1cc[c]cc1N(C)C + [H]	4.891
methylsulfonyl	CN(C)c1ccccc1S(C)(=O)=O	CN(C)c1c[c]ccc1S(C)(=O)=O + [H]	4.873
hydroxy	CN(C)c1ccccc1O	CN(C)c1c[c]ccc1O + [H]	4.907
hydroxymethyl	CN(C)c1ccccc1CO	CN(C)c1c[c]ccc1CO + [H]	4.879
amino	CN(C)c1ccccc1N	CN(C)c1c[c]ccc1N + [H]	4.903
fluoro	CN(C)c1ccccc1F	CN(C)c1c[c]ccc1F + [H]	4.914
chloro	CN(C)c1ccccc1Cl	CN(C)c1c[c]ccc1Cl + [H]	4.887
aminomethyl	CN(C)c1ccccc1CN	CN(C)c1c[c]ccc1CN + [H]	4.871
methoxycarbonyl	COC(=O)c1ccccc1N(C)C	COC(=O)c1cc[c]cc1N(C)C + [H]	4.855
ethynyl	C#Cc1ccccc1N(C)C	C#Cc1cc[c]cc1N(C)C + [H]	4.868
acetoxy	CC(=O)Oc1ccccc1N(C)C	CC(=O)Oc1cc[c]cc1N(C)C + [H]	4.887
dimethylamino	CN(C)c1ccccc1N(C)C	CN(C)c1c[c]ccc1N(C)C + [H]	4.888
nitro	CN(C)c1ccccc1[N+](=O)[O-]	CN(C)c1c[c]ccc1[N+](=O)[O-] + [H]	4.879
acetyl	CC(=O)c1ccccc1N(C)C	CC(=O)c1cc[c]cc1N(C)C + [H]	4.867

substituent	molecule	product	bond dissociation enthalpy (eV)
methoxy	COc1ccc2nc[nH]c2c1	COc1ccc2c(c1)[N]C=N2 + [H]	4.096
mercapto	Sc1ccc2nc[nH]c2c1	Sc1ccc2c(c1)[N]C=N2 + [H]	4.162
carboxy	O=C(O)c1ccc2nc[nH]c2c1	O=C(O)c1ccc2c(c1)[N]C=N2 + [H]	4.404
dimethylamino	CN(C)c1ccc2nc[nH]c2c1	CN(C)c1ccc2c(c1)[N]C=N2 + [H]	3.854
hydroxymethyl	OCc1ccc2nc[nH]c2c1	OCc1ccc2c(c1)[N]C=N2 + [H]	4.358
amino	Nc1ccc2nc[nH]c2c1	Nc1ccc2c(c1)[N]C=N2 + [H]	3.953
isopropyl	CC(C)c1ccc2nc[nH]c2c1	CC(C)c1ccc2c(c1)[N]C=N2 + [H]	4.274
acetoxy	CC(=O)Oc1ccc2nc[nH]c2c1	CC(=O)Oc1ccc2c(c1)[N]C=N2 + [H]	4.366
benzyl	c1ccc(Cc2ccc3nc[nH]c3c2)cc1	C1=Nc2ccc(Cc3ccccc3)cc2[N]1 + [H]	4.328
aminomethyl	NCc1ccc2nc[nH]c2c1	NCc1ccc2c(c1)[N]C=N2 + [H]	4.292
methyl	Cc1ccc2nc[nH]c2c1	Cc1ccc2c(c1)[N]C=N2 + [H]	4.260
ethyl	CCc1ccc2nc[nH]c2c1	CCc1ccc2c(c1)[N]C=N2 + [H]	4.265
acetyl	CC(=O)c1ccc2nc[nH]c2c1	CC(=O)c1ccc2c(c1)[N]C=N2 + [H]	4.387
cyano	N#Cc1ccc2nc[nH]c2c1	N#Cc1ccc2c(c1)[N]C=N2 + [H]	4.458
methylsulfonyl	CS(=O)(=O)c1ccc2nc[nH]c2c1	CS(=O)(=O)c1ccc2c(c1)[N]C=N2 + [H]	4.458
methoxycarbonyl	COC(=O)c1ccc2nc[nH]c2c1	COC(=O)c1ccc2c(c1)[N]C=N2 + [H]	4.389
tert-butyl	CC(C)(C)c1ccc2nc[nH]c2c1	CC(C)(C)c1ccc2c(c1)[N]C=N2 + [H]	4.276
formyl	O=Cc1ccc2nc[nH]c2c1	O=Cc1ccc2c(c1)[N]C=N2 + [H]	4.413
fluoro	Fc1ccc2nc[nH]c2c1	Fc1ccc2c(c1)[N]C=N2 + [H]	4.394
bromo	Brc1ccc2nc[nH]c2c1	Brc1ccc2c(c1)[N]C=N2 + [H]	4.318